## Vibrations (calculated, isolated molecules, harmonic)

### CP(C)/C=C/C(=O)CCC#N, C8H12NOP

Frequencies (harmonic, cm-1): 32, 63, 68, 75, 112, 136, 160, 198, 206, 222, 248, 258, 298, 347, 368, 452, 540, 545, 617, 683, 733, 763, 789, 834, 838, 853, 896, 924, 958, 970, 1004, 1035, 1074, 1188, 1192, 1246, 1308, 1318, 1319, 1322, 1333, 1408, 1467, 1468, 1471, 1478, 1480, 1482, 1630, 1728, 2298, 3032, 3035, 3054, 3087, 3095, 3124, 3126, 3131, 3132, 3134, 3137, 3178
Zero-point energy: 482.7 kJ/mol
Entropy at 298.15 K (vibrations below 60 cm^-1 counted as 60): 489.6 J/(mol K)
Rotational constants (GHz): 1.859, 0.349, 0.304

### CP(C)/C=C\C(=O)CCCl, C7H12ClOP

Frequencies (harmonic, cm-1): 24, 68, 70, 86, 111, 152, 180, 198, 210, 218, 267, 287, 340, 355, 491, 579, 644, 698, 700, 725, 727, 797, 803, 840, 891, 920, 940, 973, 994, 1018, 1069, 1127, 1155, 1201, 1281, 1306, 1310, 1328, 1374, 1412, 1465, 1466, 1472, 1479, 1489, 1500, 1603, 1726, 3028, 3038, 3043, 3084, 3113, 3116, 3119, 3124, 3128, 3165, 3167, 3175
Zero-point energy: 462.8 kJ/mol
Entropy at 298.15 K (vibrations below 60 cm^-1 counted as 60): 475.2 J/(mol K)
Rotational constants (GHz): 3.433, 0.315, 0.300

### CP(C)/C=C/C(=O)CO, C6H11O2P

Frequencies (harmonic, cm-1): 40, 76, 95, 121, 170, 195, 205, 218, 246, 284, 326, 349, 440, 442, 546, 675, 709, 733, 779, 806, 831, 881, 923, 940, 970, 1000, 1023, 1095, 1162, 1253, 1256, 1307, 1317, 1331, 1342, 1460, 1467, 1468, 1479, 1482, 1493, 1632, 1744, 3001, 3031, 3031, 3035, 3122, 3126, 3130, 3132, 3134, 3167, 3710
Zero-point energy: 424.2 kJ/mol
Entropy at 298.15 K (vibrations below 60 cm^-1 counted as 60): 440.9 J/(mol K)
Rotational constants (GHz): 3.521, 0.528, 0.484

### CP(C)/C=C\C(=O)CO, C6H11O2P

Frequencies (harmonic, cm-1): 37, 91, 104, 122, 173, 190, 209, 224, 259, 271, 342, 367, 440, 517, 575, 642, 698, 711, 728, 760, 839, 888, 920, 938, 973, 994, 1020, 1097, 1171, 1203, 1256, 1310, 1314, 1329, 1405, 1458, 1466, 1472, 1479, 1488, 1494, 1611, 1729, 3004, 3029, 3035, 3039, 3117, 3120, 3125, 3129, 3163, 3165, 3714
Zero-point energy: 424.4 kJ/mol
Entropy at 298.15 K (vibrations below 60 cm^-1 counted as 60): 435.4 J/(mol K)
Rotational constants (GHz): 3.514, 0.661, 0.597

### CP(C)CC(=O)/C=C/[C@@H]1CO1, C8H13O2P

Frequencies (harmonic, cm-1): 29, 38, 58, 119, 133, 146, 188, 199, 222, 243, 254, 260, 314, 388, 432, 555, 597, 665, 692, 726, 756, 786, 810, 842, 873, 876, 920, 927, 957, 966, 974, 1008, 1066, 1092, 1102, 1165, 1175, 1196, 1223, 1274, 1306, 1321, 1336, 1338, 1427, 1454, 1464, 1466, 1479, 1481, 1524, 1681, 1734, 3028, 3031, 3060, 3112, 3116, 3121, 3122, 3124, 3127, 3140, 3169, 3189, 3213
Zero-point energy: 513.2 kJ/mol
Entropy at 298.15 K (vibrations below 60 cm^-1 counted as 60): 475.7 J/(mol K)
Rotational constants (GHz): 1.756, 0.476, 0.426

### CP(C)CC(=O)/C=C/[SiH3], C6H13OPSi

Frequencies (harmonic, cm-1): 32, 49, 78, 129, 141, 152, 181, 200, 221, 242, 255, 283, 314, 397, 538, 607, 633, 656, 692, 726, 751, 779, 805, 840, 865, 892, 924, 945, 948, 957, 970, 973, 1027, 1086, 1192, 1210, 1260, 1322, 1336, 1338, 1455, 1464, 1466, 1479, 1482, 1635, 1730, 2254, 2255, 2259, 3029, 3033, 3061, 3118, 3122, 3124, 3125, 3128, 3129, 3152
Zero-point energy: 451.3 kJ/mol
Entropy at 298.15 K (vibrations below 60 cm^-1 counted as 60): 466.5 J/(mol K)
Rotational constants (GHz): 2.248, 0.515, 0.472